Reaction enthalpies from bond strengths (computed, gas phase, 298.15 K, bond dissociation enthalpies in kJ/mol, from a machine-learned potential, ±2 kJ/mol):

CC(Oc1ccccc1)O[N+](=O)[O-] + water, O -> phenol, Oc1ccccc1 + CC(O)O[N+](=O)[O-]; broken C-O in CC(Oc1ccccc1)O[N+](=O)[O-] 415.9, O-H in water, O 496.4; formed C-O in phenol, Oc1ccccc1 465.9, O-H in CC(O)O[N+](=O)[O-] 454.4; ΔH 912.3 - 920.3 = -8.0 kJ/mol